## Calculated enthalpies of homolysis (gas phase, 298.15 K, ±0.02 eV)

### CSCNC(=O)OCN

bond	radicals formed	enthalpy of homolysis (eV)
N-H	CSC[N]C(=O)OCN + [H] (hydrogen atom)	4.676
N-H	CSCNC(=O)OC[NH] + [H] (hydrogen atom)	4.471
C-N	CSC[NH] + NCO[C]=O	4.359
C-O	CSCN[C]=O + NC[O]	4.282
C-H	CSCNC(=O)O[CH]N + [H] (hydrogen atom)	4.212
C-H	[CH2]SCNC(=O)OCN + [H] (hydrogen atom)	4.092
C-H	CS[CH]NC(=O)OCN + [H] (hydrogen atom)	3.995
C-N	[CH2]OC(=O)NCSC + [NH2] (amino radical)	3.925
C-N	[CH2]SC + [NH]C(=O)OCN	3.817
C-O	CSCNC([O])=O + [CH2]N	3.801
C-S	[CH3] (methyl radical) + NCOC(=O)NC[S]	3.237
C-S	C[S] + [CH2]NC(=O)OCN	2.861

### CSCNC(=O)OCN(C)C

bond	radicals formed	enthalpy of homolysis (eV)
N-H	CSC[N]C(=O)OCN(C)C + [H] (hydrogen atom)	4.696
C-N	CSC[NH] + CN(C)CO[C]=O	4.358
C-O	CSCN[C]=O + CN(C)C[O]	4.334
C-H	CSCNC(=O)O[CH]N(C)C + [H] (hydrogen atom)	4.208
C-H	[CH2]SCNC(=O)OCN(C)C + [H] (hydrogen atom)	4.083
C-H	[CH2]N(C)COC(=O)NCSC + [H] (hydrogen atom)	4.040
C-H	CS[CH]NC(=O)OCN(C)C + [H] (hydrogen atom)	4.035
C-N	[CH2]SC + CN(C)COC([NH])=O	3.880
C-O	CSCNC([O])=O + [CH2]N(C)C	3.754
C-N	[CH2]OC(=O)NCSC + C[N]C	3.654
C-N	C[N]COC(=O)NCSC + [CH3] (methyl radical)	3.532
C-S	[CH3] (methyl radical) + CN(C)COC(=O)NC[S]	3.253
C-S	C[S] + [CH2]NC(=O)OCN(C)C	2.986

### CSCNC(=O)OCS

bond	radicals formed	enthalpy of homolysis (eV)
N-H	CSC[N]C(=O)OCS + [H] (hydrogen atom)	4.696
C-N	CSC[NH] + O=[C]OCS	4.485
C-O	CSCN[C]=O + [O]CS	4.319
C-H	CSCNC(=O)O[CH]S + [H] (hydrogen atom)	4.276
C-H	[CH2]SCNC(=O)OCS + [H] (hydrogen atom)	4.116
C-H	CS[CH]NC(=O)OCS + [H] (hydrogen atom)	4.015
C-N	[CH2]SC + [NH]C(=O)OCS	3.929
S-H	CSCNC(=O)OC[S] + [H] (hydrogen atom)	3.809
C-O	CSCNC([O])=O + [CH2]S	3.657
C-S	[CH3] (methyl radical) + O=C(NC[S])OCS	3.278
C-S	[CH2]OC(=O)NCSC + [SH] (sulfanyl radical)	3.260
C-S	C[S] + [CH2]NC(=O)OCS	2.962

### CSCNC(=O)OC[N+](=O)[O-]

bond	radicals formed	enthalpy of homolysis (eV)
N-H	CSC[N]C(=O)OC[N+](=O)[O-] + [H] (hydrogen atom)	4.718
C-N	CSC[NH] + O=[C]OC[N+](=O)[O-]	4.654
C-O	CSCN[C]=O + [O]C[N+](=O)[O-]	4.347
C-H	CSCNC(=O)O[CH][N+](=O)[O-] + [H] (hydrogen atom)	4.322
C-H	[CH2]SCNC(=O)OC[N+](=O)[O-] + [H] (hydrogen atom)	4.149
C-H	CS[CH]NC(=O)OC[N+](=O)[O-] + [H] (hydrogen atom)	4.064
C-N	[CH2]SC + [NH]C(=O)OC[N+](=O)[O-]	4.006
C-O	CSCNC([O])=O + [CH2][N+](=O)[O-]	3.888
C-S	[CH3] (methyl radical) + O=C(NC[S])OC[N+](=O)[O-]	3.318
C-S	C[S] + [CH2]NC(=O)OC[N+](=O)[O-]	3.004
C-N	[CH2]OC(=O)NCSC + O=[N+][O-]	2.621